# Calculated conformers of CC(C)(C)/C=C(\Cc1ccccc1)C1CC1 (isolated molecules, atoms numbered as in the SMILES, hydrogens last, ±0.4 kJ/mol)

conformer: shape | energy above the lowest (kJ/mol)
- 1: C1-C2-C5-C6 -65°; C5-C6-C7-C8 -112°; C6-C7-C8-C9 32°; C5-C6-C14-C15 -26° | 0.0
- 2: C1-C2-C5-C6 -177°; C5-C6-C7-C8 124°; C6-C7-C8-C9 -69°; C5-C6-C14-C15 -94° | 2.1
- 3: C1-C2-C5-C6 0°; C5-C6-C7-C8 -104°; C6-C7-C8-C9 -138°; C5-C6-C14-C15 -100° | 3.2
- 4: C1-C2-C5-C6 177°; C5-C6-C7-C8 -116°; C6-C7-C8-C9 34°; C5-C6-C14-C15 -37° | 3.9
- 5: C1-C2-C5-C6 -15°; C5-C6-C7-C8 -80°; C6-C7-C8-C9 -11°; C5-C6-C14-C15 -27° | 4.5